## Bond lengths and angles, calculated (isolated molecules, atoms numbered as in the SMILES, hydrogens last)

### C=C/C=C\S(C)(=O)=O

{"bond": "C1=C2", "length_angstrom": 1.339}
{"bond": "C2-C3", "length_angstrom": 1.453}
{"bond": "C3=C4", "length_angstrom": 1.342}
{"bond": "C4-S5", "length_angstrom": 1.758}
{"bond": "S5-C6", "length_angstrom": 1.767}
{"bond": "S5=O7", "length_angstrom": 1.432}
{"bond": "S5=O8", "length_angstrom": 1.434}

{"angle": "C1-C2-C3", "value_degrees": 120.7}
{"angle": "C2-C3-C4", "value_degrees": 128.5}
{"angle": "C3-C4-S5", "value_degrees": 126.1}
{"angle": "C4-S5-C6", "value_degrees": 103.5}
{"angle": "C4-S5-O7", "value_degrees": 106.5}
{"angle": "C4-S5-O8", "value_degrees": 110.2}
{"angle": "C6-S5-O7", "value_degrees": 107.9}
{"angle": "C6-S5-O8", "value_degrees": 107.3}
{"angle": "O7-S5-O8", "value_degrees": 120.2}

### C=C/C=C\c1ccc(C#N)cc1

{"bond": "C1=C2", "length_angstrom": 1.339}
{"bond": "C2-C3", "length_angstrom": 1.453}
{"bond": "C3=C4", "length_angstrom": 1.346}
{"bond": "C4-C5", "length_angstrom": 1.469}
{"bond": "C5:C6", "length_angstrom": 1.400}
{"bond": "C6:C7", "length_angstrom": 1.385}
{"bond": "C7:C8", "length_angstrom": 1.396}
{"bond": "C8-C9", "length_angstrom": 1.434}
{"bond": "C9#N10", "length_angstrom": 1.158}
{"bond": "C8:C11", "length_angstrom": 1.396}
{"bond": "C11:C12", "length_angstrom": 1.387}
{"bond": "C12:C5", "length_angstrom": 1.399}

{"angle": "C1-C2-C3", "value_degrees": 122.4}
{"angle": "C2-C3-C4", "value_degrees": 127.0}
{"angle": "C3-C4-C5", "value_degrees": 127.0}
{"angle": "C4-C5-C6", "value_degrees": 119.2}
{"angle": "C4-C5-C12", "value_degrees": 122.3}
{"angle": "C6-C5-C12", "value_degrees": 118.5}
{"angle": "C5-C6-C7", "value_degrees": 121.1}
{"angle": "C6-C7-C8", "value_degrees": 119.6}
{"angle": "C7-C8-C9", "value_degrees": 120.0}
{"angle": "C7-C8-C11", "value_degrees": 120.0}
{"angle": "C9-C8-C11", "value_degrees": 120.0}
{"angle": "C8-C9-N10", "value_degrees": 179.9}
{"angle": "C8-C11-C12", "value_degrees": 119.8}
{"angle": "C11-C12-C5", "value_degrees": 120.9}

### C=CC/C=C\C=C/C(=C)C

{"bond": "C1=C2", "length_angstrom": 1.332}
{"bond": "C2-C3", "length_angstrom": 1.507}
{"bond": "C3-C4", "length_angstrom": 1.498}
{"bond": "C4=C5", "length_angstrom": 1.345}
{"bond": "C5-C6", "length_angstrom": 1.452}
{"bond": "C6=C7", "length_angstrom": 1.352}
{"bond": "C7-C8", "length_angstrom": 1.461}
{"bond": "C8=C9", "length_angstrom": 1.344}
{"bond": "C8-C10", "length_angstrom": 1.502}

{"angle": "C1-C2-C3", "value_degrees": 125.4}
{"angle": "C2-C3-C4", "value_degrees": 114.3}
{"angle": "C3-C4-C5", "value_degrees": 126.5}
{"angle": "C4-C5-C6", "value_degrees": 124.1}
{"angle": "C5-C6-C7", "value_degrees": 129.9}
{"angle": "C6-C7-C8", "value_degrees": 131.7}
{"angle": "C7-C8-C9", "value_degrees": 117.9}
{"angle": "C7-C8-C10", "value_degrees": 122.2}
{"angle": "C9-C8-C10", "value_degrees": 119.9}

### C=CC/C=C\C=C\C(=C)C

{"bond": "C1=C2", "length_angstrom": 1.332}
{"bond": "C2-C3", "length_angstrom": 1.502}
{"bond": "C3-C4", "length_angstrom": 1.501}
{"bond": "C4=C5", "length_angstrom": 1.344}
{"bond": "C5-C6", "length_angstrom": 1.450}
{"bond": "C6=C7", "length_angstrom": 1.347}
{"bond": "C7-C8", "length_angstrom": 1.457}
{"bond": "C8=C9", "length_angstrom": 1.343}
{"bond": "C8-C10", "length_angstrom": 1.500}

{"angle": "C1-C2-C3", "value_degrees": 124.3}
{"angle": "C2-C3-C4", "value_degrees": 111.1}
{"angle": "C3-C4-C5", "value_degrees": 126.8}
{"angle": "C4-C5-C6", "value_degrees": 126.4}
{"angle": "C5-C6-C7", "value_degrees": 122.6}
{"angle": "C6-C7-C8", "value_degrees": 125.1}
{"angle": "C7-C8-C9", "value_degrees": 119.8}
{"angle": "C7-C8-C10", "value_degrees": 118.8}
{"angle": "C9-C8-C10", "value_degrees": 121.4}

### C=CC/C=C/C=C\C(=O)O

{"bond": "C1=C2", "length_angstrom": 1.332}
{"bond": "C2-C3", "length_angstrom": 1.502}
{"bond": "C3-C4", "length_angstrom": 1.498}
{"bond": "C4=C5", "length_angstrom": 1.342}
{"bond": "C5-C6", "length_angstrom": 1.449}
{"bond": "C6=C7", "length_angstrom": 1.346}
{"bond": "C7-C8", "length_angstrom": 1.471}
{"bond": "C8=O9", "length_angstrom": 1.208}
{"bond": "C8-O10", "length_angstrom": 1.353}

{"angle": "C1-C2-C3", "value_degrees": 124.3}
{"angle": "C2-C3-C4", "value_degrees": 111.4}
{"angle": "C3-C4-C5", "value_degrees": 124.4}
{"angle": "C4-C5-C6", "value_degrees": 121.0}
{"angle": "C5-C6-C7", "value_degrees": 127.8}
{"angle": "C6-C7-C8", "value_degrees": 124.7}
{"angle": "C7-C8-O9", "value_degrees": 127.6}
{"angle": "C7-C8-O10", "value_degrees": 110.6}
{"angle": "O9-C8-O10", "value_degrees": 121.8}

### C=CC/C=C\C=C/C(=O)O

{"bond": "C1=C2", "length_angstrom": 1.332}
{"bond": "C2-C3", "length_angstrom": 1.506}
{"bond": "C3-C4", "length_angstrom": 1.496}
{"bond": "C4=C5", "length_angstrom": 1.345}
{"bond": "C5-C6", "length_angstrom": 1.449}
{"bond": "C6=C7", "length_angstrom": 1.347}
{"bond": "C7-C8", "length_angstrom": 1.472}
{"bond": "C8=O9", "length_angstrom": 1.207}
{"bond": "C8-O10", "length_angstrom": 1.353}

{"angle": "C1-C2-C3", "value_degrees": 125.3}
{"angle": "C2-C3-C4", "value_degrees": 113.8}
{"angle": "C3-C4-C5", "value_degrees": 127.5}
{"angle": "C4-C5-C6", "value_degrees": 123.8}
{"angle": "C5-C6-C7", "value_degrees": 127.2}
{"angle": "C6-C7-C8", "value_degrees": 125.2}
{"angle": "C7-C8-O9", "value_degrees": 127.8}
{"angle": "C7-C8-O10", "value_degrees": 110.4}
{"angle": "O9-C8-O10", "value_degrees": 121.8}